## Reaction enthalpies from bond strengths (computed, gas phase, 298.15 K, bond dissociation enthalpies in kcal/mol, ±0.5 kcal/mol)

O=C(O)C(O)C(=O)CO + OO → O=C(O)C(O)C(=O)O + OCO: ΔH -73.5 kcal/mol
  broken: C-C in O=C(O)C(O)C(=O)CO 87.4, O-O in OO 50.1
  formed: C-O in O=C(O)C(O)C(=O)O 112.3, C-O in OCO 98.7

OCc1cccc(S)c1 + C → CCO + Sc1ccccc1: ΔH 4.3 kcal/mol
  broken: C-C in OCc1cccc(S)c1 99.2, C-H in C 104.7
  formed: C-C in CCO 87.0, C-H in Sc1ccccc1 112.6

C=CC(=O)CC1CO1 + CCl → C=CC(C)=O + ClCC1CO1: ΔH -1.6 kcal/mol
  broken: C-C in C=CC(=O)CC1CO1 80.8, C-Cl in CCl 83.6
  formed: C-C in C=CC(C)=O 84.5, C-Cl in ClCC1CO1 81.5

C#CC1CC(CN)CO1 + [H][H] → CN + C#CC1CCCO1: ΔH -5.9 kcal/mol
  broken: C-C in C#CC1CC(CN)CO1 80.8, H-H in [H][H] 104.1
  formed: C-H in CN 92.7, C-H in C#CC1CCCO1 98.1